## Calculated conformers (gas phase, atoms numbered as in the SMILES, hydrogens last, from a machine-learned potential, ±0.004 eV)

### CP(C)[C@@H](CO)c1cc(OC(F)(F)F)cc2ccccc12

| conformer | shape | energy above the lowest (eV) |
| --- | --- | --- |
| 1 | C1-P2-C4-C5 74°; P2-C4-C5-O6 -175°; C4-C5-O6-H31 -64°; P2-C4-C7-C8 -60°; C8-C9-O10-C11 -90° | 0.000 |
| 2 | C1-P2-C4-C5 76°; P2-C4-C5-O6 -175°; C4-C5-O6-H31 -61°; P2-C4-C7-C8 -59°; C8-C9-O10-C11 95° | 0.002 |
| 3 | C1-P2-C4-C5 175°; P2-C4-C5-O6 -66°; C4-C5-O6-H31 55°; P2-C4-C7-C8 -85°; C8-C9-O10-C11 179° | 0.012 |
| 4 | C1-P2-C4-C5 -178°; P2-C4-C5-O6 -169°; C4-C5-O6-H31 -60°; P2-C4-C7-C8 121°; C8-C9-O10-C11 179° | 0.029 |
| 5 | C1-P2-C4-C5 82°; P2-C4-C5-O6 -167°; C4-C5-O6-H31 -60°; P2-C4-C7-C8 122°; C8-C9-O10-C11 -29° | 0.058 |

### CC(=O)CC[C@@H](CC=O)[C@@H]1CO1

| conformer | shape | energy above the lowest (eV) |
| --- | --- | --- |
| 1 | C1-C2-C4-C5 -160°; C2-C4-C5-C6 83°; C4-C5-C6-C7 -178°; C5-C6-C7-C8 -72°; C6-C7-C8-O9 -8° | 0.000 |
| 2 | C1-C2-C4-C5 157°; C2-C4-C5-C6 -61°; C4-C5-C6-C7 179°; C5-C6-C7-C8 66°; C6-C7-C8-O9 5° | 0.007 |
| 3 | C1-C2-C4-C5 160°; C2-C4-C5-C6 -60°; C4-C5-C6-C7 -178°; C5-C6-C7-C8 -63°; C6-C7-C8-O9 129° | 0.018 |
| 4 | C1-C2-C4-C5 -161°; C2-C4-C5-C6 83°; C4-C5-C6-C7 -178°; C5-C6-C7-C8 -65°; C6-C7-C8-O9 126° | 0.041 |
| 5 | C1-C2-C4-C5 77°; C2-C4-C5-C6 52°; C4-C5-C6-C7 61°; C5-C6-C7-C8 -175°; C6-C7-C8-O9 -119° | 0.102 |

### CC(=O)CC[C@@H](CC=O)[C@H]1CO1

| conformer | shape | energy above the lowest (eV) |
| --- | --- | --- |
| 1 | C1-C2-C4-C5 -82°; C2-C4-C5-C6 -64°; C4-C5-C6-C7 172°; C5-C6-C7-C8 -71°; C6-C7-C8-O9 106° | 0.000 |
| 2 | C1-C2-C4-C5 172°; C2-C4-C5-C6 -72°; C4-C5-C6-C7 158°; C5-C6-C7-C8 -172°; C6-C7-C8-O9 1° | 0.007 |
| 3 | C1-C2-C4-C5 -173°; C2-C4-C5-C6 65°; C4-C5-C6-C7 54°; C5-C6-C7-C8 52°; C6-C7-C8-O9 -109° | 0.010 |
| 4 | C1-C2-C4-C5 -176°; C2-C4-C5-C6 -179°; C4-C5-C6-C7 161°; C5-C6-C7-C8 -172°; C6-C7-C8-O9 4° | 0.031 |
| 5 | C1-C2-C4-C5 177°; C2-C4-C5-C6 178°; C4-C5-C6-C7 -61°; C5-C6-C7-C8 -150°; C6-C7-C8-O9 -121° | 0.039 |

### CS(=O)(=O)/C=C/C=C/C=C/Cl

| conformer | shape | energy above the lowest (eV) |
| --- | --- | --- |
| 1 | C1-S2-C5-C6 113°; C5-C6-C7-C8 180°; C7-C8-C9-C10 179° | 0.000 |
| 2 | C1-S2-C5-C6 113°; C5-C6-C7-C8 -179°; C7-C8-C9-C10 -31° | 0.137 |
| 3 | C1-S2-C5-C6 112°; C5-C6-C7-C8 180°; C7-C8-C9-C10 31° | 0.139 |
| 4 | C1-S2-C5-C6 111°; C5-C6-C7-C8 19°; C7-C8-C9-C10 -179° | 0.139 |

### CS(=O)(=O)/C=C/C=C/C=C\Cl

| conformer | shape | energy above the lowest (eV) |
| --- | --- | --- |
| 1 | C1-S2-C5-C6 112°; C5-C6-C7-C8 180°; C7-C8-C9-C10 180° | 0.000 |
| 2 | C1-S2-C5-C6 -115°; C5-C6-C7-C8 24°; C7-C8-C9-C10 180° | 0.124 |
| 3 | C1-S2-C5-C6 112°; C5-C6-C7-C8 22°; C7-C8-C9-C10 180° | 0.127 |
| 4 | C1-S2-C5-C6 113°; C5-C6-C7-C8 -179°; C7-C8-C9-C10 5° | 0.146 |

### C=C[C@@H]1[C@@H]2CNC[C@@H]2C[C@@H](C(F)F)[C@H]1NO

| conformer | shape | energy above the lowest (eV) |
| --- | --- | --- |
| 1 | C1-C2-C3-C4 -115°; C9-C10-C11-F12 -149°; C10-C14-N15-O16 -69°; C14-N15-O16-H34 113°; C2 on C3 equatorial; C5 on C4 axial; C7 on C8 equatorial; C11 on C10 axial; N15 on C14 equatorial | 0.000 |
| 2 | C1-C2-C3-C4 106°; C9-C10-C11-F12 59°; C10-C14-N15-O16 -76°; C14-N15-O16-H34 131°; C2 on C3 equatorial; C5 on C4 axial; C7 on C8 equatorial; C11 on C10 axial; N15 on C14 equatorial | 0.028 |
| 3 | C1-C2-C3-C4 -115°; C9-C10-C11-F12 -161°; C10-C14-N15-O16 -67°; C14-N15-O16-H34 114°; C2 on C3 equatorial; C5 on C4 axial; C7 on C8 equatorial; C11 on C10 axial; N15 on C14 equatorial | 0.056 |
| 4 | C1-C2-C3-C4 -117°; C9-C10-C11-F12 60°; C10-C14-N15-O16 -67°; C14-N15-O16-H34 -55°; C2 on C3 equatorial; C5 on C4 axial; C7 on C8 equatorial; C11 on C10 axial; N15 on C14 equatorial | 0.093 |
| 5 | C1-C2-C3-C4 -127°; C9-C10-C11-F12 -61°; C10-C14-N15-O16 -165°; C14-N15-O16-H34 -127°; C2 on C3 axial; C5 on C4 equatorial; C7 on C8 axial; C11 on C10 equatorial; N15 on C14 axial | 0.124 |